Enthalpies of isomers (computed, isolated molecules, 298.15 K):

**C13H18O (±0.2 kcal/mol)**

isomer,relative enthalpy (kcal/mol)
OC[C@@H]1CCCC[C@H]1c1ccccc1,0.0
OC[C@@H]1CCCC[C@@H]1c1ccccc1,2.4

**C9H13BN2O5S (±0.3 kcal/mol)**

isomer,relative enthalpy (kcal/mol)
COC[C@@H]1c2cncc(S(N)(=O)=O)c2[C@H]1B(O)O,0.0
COC[C@@H]1c2cncc(S(N)(=O)=O)c2[C@@H]1B(O)O,0.6

**C12H15N (±0.6 kcal/mol)**

isomer,relative enthalpy (kcal/mol)
Nc1ccc([C@@H]2CC=CCC2)cc1,0.0
C[C@@H]1C=CCC[C@H]1c1ccncc1,4.3
N#CC[C@H]1C=C[C@@H](C2CCC2)C=C1,37.7
NC[C@@H]1[C@@H]2[C@@H](Cc3ccccc3)[C@H]12,49.6

**C16H16F2N2O2 (±0.9 kcal/mol)**

isomer,relative enthalpy (kcal/mol)
O=C(Oc1cc2ncccc2cc1C(F)F)[C@@H]1CCCNC1,0.0
Cc1ccccc1OC(=O)C(F)(F)c1cc(C(C)C)ncn1,2.7

**C6H11NO2 (±0.4 kcal/mol)**

isomer,relative enthalpy (kcal/mol)
NC(=O)[C@@H]1CC[C@H](O)C1,0.0
N[C@@H]1CCC[C@H]1C(=O)O,0.5
NC(=O)[C@@H]1CCC[C@@H]1O,0.9
CC[C@@H]1CN1C(=O)OC,34.6
O=NOC1CCCCC1,68.0
C[C@@H]1CCC[C@H]1[N+](=O)[O-],70.5
C[C@@H]1CCC[C@@H]1ON=O,72.4
CO[N@@]1C[C@@H]1CC(C)=O,82.9

**C9H9NO2 (±0.2 kcal/mol)**

isomer,relative enthalpy (kcal/mol)
O=C(/C=C/CO)c1ccncc1,0.0
O=C(/C=C\CO)c1ccncc1,0.7

**C17H21F2N3S2 (±0.3 kcal/mol)**

isomer,relative enthalpy (kcal/mol)
C=C[C@@H]1C[C@@H]2CSCS[C@@H]2[C@@H](C)C[C@@H]1C#Cc1nn[nH]c1C(F)F,0.0
C=C[C@@H]1C[C@@H]2CSCS[C@H]2[C@@H](C)C[C@H]1C#Cc1nn[nH]c1C(F)F,0.5
C=C[C@@H]1C[C@H]2CSCS[C@@H]2[C@@H](C)C[C@@H]1C#Cc1nn[nH]c1C(F)F,1.6
C=C[C@@H]1C[C@@H]2CSCS[C@@H]2[C@H](C)C[C@@H]1C#Cc1nn[nH]c1C(F)F,1.9

**C11H13NO3 (±0.7 kcal/mol)**

isomer,relative enthalpy (kcal/mol)
CC(=O)NCOC(=O)Cc1ccccc1,0.0
COC(=O)[C@@H](NC(C)=O)c1ccccc1,5.2
NCCC(=O)OC(=O)Cc1ccccc1,11.3
COC(=O)CN(C=O)Cc1ccccc1,15.8
COc1cccc(C(=O)NCC(C)=O)c1,19.0
CC(=O)NCC(=O)COc1ccccc1,22.5
COC(=O)C[C@@H](CC=O)c1ccncc1,26.0
COc1ccc(C(=N)COC(C)=O)cc1,31.2